# Computed bond dissociation enthalpy by substituent (isolated molecules, 298.15 K, ±0.02 eV)

substituent    molecule                         product                                  bond dissociation enthalpy (eV)
dimethylamino  CN(C)c1cc2cccc(N)c2[nH]1         CN(C)c1cc2cc[c]c(N)c2[nH]1 + [H]         4.921
benzyl         Nc1cccc2cc(Cc3ccccc3)[nH]c12     Nc1[c]ccc2cc(Cc3ccccc3)[nH]c12 + [H]     4.922
H              Nc1cccc2cc[nH]c12                Nc1[c]ccc2cc[nH]c12 + [H]                4.922
mercapto       Nc1cccc2cc(S)[nH]c12             Nc1[c]ccc2cc(S)[nH]c12 + [H]             4.922
formyl         Nc1cccc2cc(C=O)[nH]c12           Nc1[c]ccc2cc(C=O)[nH]c12 + [H]           4.924
ethynyl        C#Cc1cc2cccc(N)c2[nH]1           C#Cc1cc2cc[c]c(N)c2[nH]1 + [H]           4.924
carboxy        Nc1cccc2cc(C(=O)O)[nH]c12        Nc1[c]ccc2cc(C(=O)O)[nH]c12 + [H]        4.925
bromo          Nc1cccc2cc(Br)[nH]c12            Nc1[c]ccc2cc(Br)[nH]c12 + [H]            4.927
chloro         Nc1cccc2cc(Cl)[nH]c12            Nc1[c]ccc2cc(Cl)[nH]c12 + [H]            4.927
fluoro         Nc1cccc2cc(F)[nH]c12             Nc1[c]ccc2cc(F)[nH]c12 + [H]             4.929
cyano          N#Cc1cc2cccc(N)c2[nH]1           N#Cc1cc2cc[c]c(N)c2[nH]1 + [H]           4.930
nitro          Nc1cccc2cc([N+](=O)[O-])[nH]c12  Nc1[c]ccc2cc([N+](=O)[O-])[nH]c12 + [H]  4.930

substituent    molecule         product                    bond dissociation enthalpy (eV)
methylthio     CSCC=C=CCCO      [CH2]SC + [CH]=C=CCCO      3.152
dimethylamino  CN(C)CC=C=CCCO   [CH2]N(C)C + [CH]=C=CCCO   3.201
cyclobutyl     OCCC=C=CCC1CCC1  [CH]=C=CCCO + [CH2]C1CCC1  3.392
H              CC=C=CCCO        [CH3] + [CH]=C=CCCO        3.441
isopropyl      CC(C)CC=C=CCCO   [CH2]C(C)C + [CH]=C=CCCO   3.457
cyanomethyl    N#CCCC=C=CCCO    [CH2]CC#N + [CH]=C=CCCO    3.599

substituent     molecule                     product                           bond dissociation enthalpy (eV)
trimethylsilyl  C#CCC(=O)OC(=O)C[Si](C)(C)C  C#CC[C]=O + C[Si](C)(C)CC([O])=O  3.855
H               C#CCC(=O)OC(C)=O             C#CC[C]=O + CC([O])=O             3.905
tert-butyl      C#CCC(=O)OC(=O)CC(C)(C)C     C#CC[C]=O + CC(C)(C)CC([O])=O     3.908
ethynyl         C#CCC(=O)OC(=O)CC#C          C#CC[C]=O + C#CCC([O])=O          3.925
carbamoyl       C#CCC(=O)OC(=O)CC(N)=O       C#CC[C]=O + NC(=O)CC([O])=O       3.943
carboxymethyl   C#CCC(=O)OC(=O)CCC(=O)O      C#CC[C]=O + [O]C(=O)CCC(=O)O      3.946